A relaxed molecule: calculated positions (Å); atoms in the order of the SMILES, hydrogens last

atom x y z
C1 1.133 -1.336 -1.310
O2 -0.280 -1.299 -1.160
C3 -0.779 -0.028 -0.943
N4 -0.511 0.469 0.416
C5 0.561 1.402 0.631
O6 1.195 1.767 -0.316
O7 0.771 1.802 1.864
N8 -1.297 -0.079 1.420
O9 -1.074 0.251 2.588
O10 -2.160 -0.848 1.079
H11 1.456 -0.667 -2.109
H12 1.639 -1.051 -0.387
H13 1.388 -2.360 -1.557
H14 -0.330 0.714 -1.599
H15 -1.854 -0.074 -1.072
H16 0.140 1.339 2.454

SMILES: COCN(C(=O)O)[N+](=O)[O-]